Bond lengths and angles (calculated, gas phase, atoms numbered as in the SMILES, hydrogens last)

CN(C)C[C@@H]1CC[C@H](Cl)CS1:

bond     length (Å)
C1-N2    1.452
N2-C3    1.452
N2-C4    1.455
C4-C5    1.529
C5-C6    1.526
C6-C7    1.527
C7-C8    1.517
C8-Cl9   1.801
C8-C10   1.514
C10-S11  1.809
S11-C5   1.816
C1-H12   1.088
C1-H13   1.101
C1-H14   1.089
C3-H15   1.088
C3-H16   1.088
C3-H17   1.101
C4-H18   1.091
C4-H19   1.102
C5-H20   1.091
C6-H21   1.090
C6-H22   1.092
C7-H23   1.090
C7-H24   1.092
C8-H25   1.088
C10-H26  1.088
C10-H27  1.090

angle       value (degrees)
C1-N2-C3    109.9
C1-N2-C4    109.8
C3-N2-C4    111.3
N2-C4-C5    113.1
C4-C5-C6    113.8
C4-C5-S11   110.3
C6-C5-S11   111.3
C5-C6-C7    113.5
C6-C7-C8    111.8
C7-C8-Cl9   109.3
C7-C8-C10   112.9
Cl9-C8-C10  108.2
C8-C10-S11  111.1
C10-S11-C5  99.5

C#CCC(=N)OCCF:

bond    length (Å)
C1#C2   1.204
C2-C3   1.456
C3-C4   1.512
C4=N5   1.265
C4-O6   1.346
O6-C7   1.429
C7-C8   1.503
C8-F9   1.387
C1-H10  1.062
C3-H11  1.090
C3-H12  1.091
N5-H13  1.016
C7-H14  1.087
C7-H15  1.089
C8-H16  1.090
C8-H17  1.087

angle     value (degrees)
C1-C2-C3  178.2
C2-C3-C4  113.0
C3-C4-N5  128.7
C3-C4-O6  108.8
N5-C4-O6  122.5
C4-O6-C7  116.2
O6-C7-C8  112.0
C7-C8-F9  109.9

CN(C)[C@@H]1CCC=C[C@@H]1C1CC1:

bond     length (Å)
C1-N2    1.455
N2-C3    1.455
N2-C4    1.466
C4-C5    1.526
C5-C6    1.526
C6-C7    1.497
C7=C8    1.334
C8-C9    1.504
C9-C10   1.521
C10-C11  1.501
C11-C12  1.505
C9-C4    1.542
C12-C10  1.503
C1-H13   1.088
C1-H14   1.087
C1-H15   1.102
C3-H16   1.088
C3-H17   1.086
C3-H18   1.102
C4-H19   1.108
C5-H20   1.091
C5-H21   1.087
C6-H22   1.092
C6-H23   1.095
C7-H24   1.084
C8-H25   1.083
C9-H26   1.094
C10-H27  1.081
C11-H28  1.079
C11-H29  1.080
C12-H30  1.080
C12-H31  1.079

angle       value (degrees)
C1-N2-C3    108.4
C1-N2-C4    110.8
C3-N2-C4    112.0
N2-C4-C5    112.6
N2-C4-C9    111.4
C5-C4-C9    109.1
C4-C5-C6    110.5
C5-C6-C7    112.5
C6-C7-C8    123.0
C7-C8-C9    123.8
C8-C9-C10   112.9
C8-C9-C4    110.2
C10-C9-C4   112.2
C9-C10-C11  122.3